**Electron affinities of radicals, calculated (gas phase, 298.15 K, ±0.02 eV)**

| radical | anion | electron affinity (eV) |
| --- | --- | --- |
| CP(C)c1c([O])nc(Cl)nc1NC(=O)c1ccc(C(N)=O)nc1 | CP(C)c1c([O-])nc(Cl)nc1NC(=O)c1ccc(C(N)=O)nc1 | 4.056 |
| CP(C)c1c(O)nc(Cl)nc1[N]C(=O)c1ccc(C(N)=O)nc1 | CP(C)c1c(O)nc(Cl)nc1[N-]C(=O)c1ccc(C(N)=O)nc1 | 4.112 |
| CP(C)C1=C[N]C=N1 | CP(C)c1c[n-]cn1 | 2.962 |
| CP(C)c1cc(Br)nnc1[N]N | CP(C)c1cc(Br)nnc1[N-]N | 2.033 |
| CP(C)c1cc(Br)nnc1N[NH] | CP(C)c1cc(Br)nnc1N[NH-] | 1.490 |
| CP(C)C1=N[N]C(F)=C1 | CP(C)c1cc(F)[n-]n1 | 3.287 |
| CP(C)c1cc([NH])[nH]n1 | CP(C)c1cc([NH-])[nH]n1 | 1.782 |
| CP(C)C1=N[N]C(N)=C1 | CP(C)c1cc(N)[n-]n1 | 2.458 |